Computed interaction energies (isolated molecules, molecules kept rigid in the shapes that they have in contact, zero with the same shapes far apart, ±0.4 kJ/mol)

N[C@@H](Cl)C(=O)O and acetamide (CC(N)=O), Cl···H:

{"distance_angstrom": 2.03, "interaction_energy_kj_per_mol": -18}
{"distance_angstrom": 2.23, "interaction_energy_kj_per_mol": -41}
{"distance_angstrom": 2.43, "interaction_energy_kj_per_mol": -46}
{"distance_angstrom": 2.63, "interaction_energy_kj_per_mol": -44}
{"distance_angstrom": 2.83, "interaction_energy_kj_per_mol": -38}
{"distance_angstrom": 3.13, "interaction_energy_kj_per_mol": -30}
{"distance_angstrom": 3.43, "interaction_energy_kj_per_mol": -22}
{"distance_angstrom": 3.93, "interaction_energy_kj_per_mol": -14}
{"distance_angstrom": 4.43, "interaction_energy_kj_per_mol": -9}
{"distance_angstrom": 5.43, "interaction_energy_kj_per_mol": -4}
{"distance_angstrom": 6.43, "interaction_energy_kj_per_mol": -2}
{"distance_angstrom": 8.43, "interaction_energy_kj_per_mol": -1}

benzonitrile (N#Cc1ccccc1) and toluene (Cc1ccccc1), C···C:

{"distance_angstrom": 3.02, "interaction_energy_kj_per_mol": -12}
{"distance_angstrom": 3.22, "interaction_energy_kj_per_mol": -20}
{"distance_angstrom": 3.42, "interaction_energy_kj_per_mol": -22}
{"distance_angstrom": 3.62, "interaction_energy_kj_per_mol": -21}
{"distance_angstrom": 3.82, "interaction_energy_kj_per_mol": -18}
{"distance_angstrom": 4.12, "interaction_energy_kj_per_mol": -14}
{"distance_angstrom": 4.42, "interaction_energy_kj_per_mol": -11}
{"distance_angstrom": 4.92, "interaction_energy_kj_per_mol": -6}
{"distance_angstrom": 5.42, "interaction_energy_kj_per_mol": -4}
{"distance_angstrom": 6.42, "interaction_energy_kj_per_mol": -1}
{"distance_angstrom": 7.42, "interaction_energy_kj_per_mol": -1}
{"distance_angstrom": 9.42, "interaction_energy_kj_per_mol": 0}

C[S@@](=O)CC=S and fluoroform (FC(F)F), O···C:

{"distance_angstrom": 2.63, "interaction_energy_kj_per_mol": -11}
{"distance_angstrom": 2.83, "interaction_energy_kj_per_mol": -22}
{"distance_angstrom": 3.03, "interaction_energy_kj_per_mol": -24}
{"distance_angstrom": 3.23, "interaction_energy_kj_per_mol": -23}
{"distance_angstrom": 3.43, "interaction_energy_kj_per_mol": -20}
{"distance_angstrom": 3.73, "interaction_energy_kj_per_mol": -16}
{"distance_angstrom": 4.03, "interaction_energy_kj_per_mol": -12}
{"distance_angstrom": 4.53, "interaction_energy_kj_per_mol": -8}
{"distance_angstrom": 5.03, "interaction_energy_kj_per_mol": -5}
{"distance_angstrom": 6.03, "interaction_energy_kj_per_mol": -2}
{"distance_angstrom": 7.03, "interaction_energy_kj_per_mol": -1}
{"distance_angstrom": 9.03, "interaction_energy_kj_per_mol": -1}

[SiH3][C@@H]1CN1 and hydrogen cyanide (C#N), N···H:

{"distance_angstrom": 1.61, "interaction_energy_kj_per_mol": -14}
{"distance_angstrom": 1.81, "interaction_energy_kj_per_mol": -28}
{"distance_angstrom": 2.01, "interaction_energy_kj_per_mol": -31}
{"distance_angstrom": 2.21, "interaction_energy_kj_per_mol": -29}
{"distance_angstrom": 2.41, "interaction_energy_kj_per_mol": -25}
{"distance_angstrom": 2.71, "interaction_energy_kj_per_mol": -20}
{"distance_angstrom": 3.01, "interaction_energy_kj_per_mol": -15}
{"distance_angstrom": 3.51, "interaction_energy_kj_per_mol": -9}
{"distance_angstrom": 4.01, "interaction_energy_kj_per_mol": -6}
{"distance_angstrom": 5.01, "interaction_energy_kj_per_mol": -3}
{"distance_angstrom": 6.01, "interaction_energy_kj_per_mol": -2}
{"distance_angstrom": 8.01, "interaction_energy_kj_per_mol": -1}

S[C@@H]1CCN1 and hydrogen chloride (Cl), N···H:

{"distance_angstrom": 1.29, "interaction_energy_kj_per_mol": -18}
{"distance_angstrom": 1.49, "interaction_energy_kj_per_mol": -42}
{"distance_angstrom": 1.69, "interaction_energy_kj_per_mol": -48}
{"distance_angstrom": 1.89, "interaction_energy_kj_per_mol": -45}
{"distance_angstrom": 2.09, "interaction_energy_kj_per_mol": -39}
{"distance_angstrom": 2.39, "interaction_energy_kj_per_mol": -30}
{"distance_angstrom": 2.69, "interaction_energy_kj_per_mol": -22}
{"distance_angstrom": 3.19, "interaction_energy_kj_per_mol": -13}
{"distance_angstrom": 3.69, "interaction_energy_kj_per_mol": -8}
{"distance_angstrom": 4.69, "interaction_energy_kj_per_mol": -4}
{"distance_angstrom": 5.69, "interaction_energy_kj_per_mol": -2}
{"distance_angstrom": 7.69, "interaction_energy_kj_per_mol": -1}

CSNC(N)=O and hydrogen chloride (Cl), O···H:

{"distance_angstrom": 1.28, "interaction_energy_kj_per_mol": -15}
{"distance_angstrom": 1.48, "interaction_energy_kj_per_mol": -39}
{"distance_angstrom": 1.68, "interaction_energy_kj_per_mol": -44}
{"distance_angstrom": 1.88, "interaction_energy_kj_per_mol": -42}
{"distance_angstrom": 2.08, "interaction_energy_kj_per_mol": -36}
{"distance_angstrom": 2.38, "interaction_energy_kj_per_mol": -27}
{"distance_angstrom": 2.68, "interaction_energy_kj_per_mol": -19}
{"distance_angstrom": 3.18, "interaction_energy_kj_per_mol": -11}
{"distance_angstrom": 3.68, "interaction_energy_kj_per_mol": -6}
{"distance_angstrom": 4.68, "interaction_energy_kj_per_mol": -3}
{"distance_angstrom": 5.68, "interaction_energy_kj_per_mol": -1}
{"distance_angstrom": 7.68, "interaction_energy_kj_per_mol": 0}